Computed enthalpies of isomers (gas phase, 298.15 K):

C3H8BNO4S (±0.8 kJ/mol)

{"isomer": "CS(=O)(=O)[N@@]1C[C@@H]1B(O)O", "enthalpy_above_the_lowest_of_these_kj_per_mol": 0.0}
{"isomer": "CS(=O)(=O)[N@@]1C[C@H]1B(O)O", "enthalpy_above_the_lowest_of_these_kj_per_mol": 4.0}

C9H12O (±1.9 kJ/mol)

{"isomer": "OCC1=C[C@@H]2C=CC[C@H]1C2", "enthalpy_above_the_lowest_of_these_kj_per_mol": 0.0}
{"isomer": "C=CCCC(=C=O)C1CC1", "enthalpy_above_the_lowest_of_these_kj_per_mol": 115.5}
{"isomer": "C#C[C@@H](/C=C/CC)OC=C", "enthalpy_above_the_lowest_of_these_kj_per_mol": 211.9}

C4H7Cl2NO2 (±1.7 kJ/mol)

{"isomer": "O=C(O)[C@@H](CCl)NCCl", "enthalpy_above_the_lowest_of_these_kj_per_mol": 0.0}
{"isomer": "O=[N+]([O-])CC[C@@H](Cl)CCl", "enthalpy_above_the_lowest_of_these_kj_per_mol": 279.5}
{"isomer": "O=[N+]([O-])[C@@H](Cl)CCCCl", "enthalpy_above_the_lowest_of_these_kj_per_mol": 295.2}

C10H10ClF3O (±3 kJ/mol)

{"isomer": "OCC[C@@H](Cl)c1ccc(C(F)(F)F)cc1", "enthalpy_above_the_lowest_of_these_kj_per_mol": 0.0}
{"isomer": "FC(F)(F)c1ccc(COCCCl)cc1", "enthalpy_above_the_lowest_of_these_kj_per_mol": 43.6}